## Conformers (computed, isolated molecules, atoms numbered as in the SMILES, hydrogens last, from a machine-learned potential, ±0.1 kcal/mol)

### C1CC[C@]23CC[C@H]2CC[C@@H]3C1

{"conformer": "1", "shape": "C5 on C4 equatorial; C7 on C4 axial; C9 on C10 equatorial", "energy_above_the_lowest_kcal_per_mol": 0.00}
{"conformer": "2", "shape": "C5 on C4 axial; C7 on C4 equatorial; C9 on C10 axial", "energy_above_the_lowest_kcal_per_mol": 2.61}
{"conformer": "3", "shape": "differs in other angles", "energy_above_the_lowest_kcal_per_mol": 3.74}
{"conformer": "4", "shape": "differs in other angles", "energy_above_the_lowest_kcal_per_mol": 5.06}

### C1CC[C@]23CC[C@@H]2CC[C@H]3C1

{"conformer": "1", "shape": "C5 on C4 axial; C7 on C4 equatorial; C9 on C10 equatorial", "energy_above_the_lowest_kcal_per_mol": 0.00}
{"conformer": "2", "shape": "differs in other angles", "energy_above_the_lowest_kcal_per_mol": 1.27}

### C1CC[C@]23CC[C@@H]2CC[C@@H]3C1

{"conformer": "1", "shape": "C5 on C4 axial; C7 on C4 equatorial; C9 on C10 axial", "energy_above_the_lowest_kcal_per_mol": 0.00}
{"conformer": "2", "shape": "differs in other angles", "energy_above_the_lowest_kcal_per_mol": 3.38}
{"conformer": "3", "shape": "differs in other angles", "energy_above_the_lowest_kcal_per_mol": 5.81}

### C1CC[C@]23CC[C@H]2CCN[C@H]3C1

{"conformer": "1", "shape": "differs in other angles", "energy_above_the_lowest_kcal_per_mol": 0.00}
{"conformer": "2", "shape": "differs in other angles", "energy_above_the_lowest_kcal_per_mol": 2.07}
{"conformer": "3", "shape": "differs in other angles", "energy_above_the_lowest_kcal_per_mol": 5.61}
{"conformer": "4", "shape": "differs in other angles", "energy_above_the_lowest_kcal_per_mol": 7.59}

### C1CC[C@]23CC[C@H]2CNCC[C@H]3C1

{"conformer": "1", "shape": "C5 on C4 axial; C7 on C4 equatorial; C11 on C12 equatorial", "energy_above_the_lowest_kcal_per_mol": 0.00}
{"conformer": "2", "shape": "C5 on C4 axial; C7 on C4 equatorial; C11 on C12 equatorial", "energy_above_the_lowest_kcal_per_mol": 1.47}
{"conformer": "3", "shape": "differs in other angles", "energy_above_the_lowest_kcal_per_mol": 4.48}
{"conformer": "4", "shape": "differs in other angles", "energy_above_the_lowest_kcal_per_mol": 5.32}
{"conformer": "5", "shape": "differs in other angles", "energy_above_the_lowest_kcal_per_mol": 7.26}

### C1CC[C@]23CC[C@H]2SCS[C@@H]3C1

{"conformer": "1", "shape": "differs in other angles", "energy_above_the_lowest_kcal_per_mol": 0.00}
{"conformer": "2", "shape": "differs in other angles", "energy_above_the_lowest_kcal_per_mol": 1.49}
{"conformer": "3", "shape": "differs in other angles", "energy_above_the_lowest_kcal_per_mol": 2.99}